Calculated deprotonation enthalpies of N#CCCc1cccc(Cl)c1 (isolated molecules, 298.15 K, ±2 kJ/mol)

| ion formed | atom | deprotonation enthalpy (kJ/mol) |
| --- | --- | --- |
| N#C[CH-]Cc1cccc(Cl)c1 | C | 1532.4 |